Molecules relaxed and distorted, calculated positions (Å). Atoms in the order of the SMILES, hydrogens last

**CC#C[C@@H](O)[C@H](O)CCC#N**

Relaxed:
22
positions
C 1.703 -1.868 -3.354
C 1.045 -1.638 -2.072
C 0.486 -1.488 -1.012
C -0.157 -1.222 0.283
O 0.559 -1.797 1.359
C -0.302 0.293 0.467
O 0.990 0.887 0.513
C -0.999 0.640 1.764
C -1.128 2.150 1.966
C -1.905 2.776 0.895
N -2.518 3.235 0.028
H 1.775 -0.944 -3.924
H 1.145 -2.591 -3.944
H 2.709 -2.255 -3.203
H -1.146 -1.679 0.302
H 1.400 -1.330 1.405
H -0.871 0.690 -0.380
H 1.394 0.766 -0.352
H -0.433 0.222 2.595
H -1.987 0.179 1.767
H -1.618 2.367 2.914
H -0.141 2.609 1.982

393.5 kJ/mol higher:
22
positions
C 1.659 -1.883 -3.545
C 1.101 -1.644 -1.986
C 0.492 -1.608 -1.055
C -0.158 -1.306 0.285
O 0.648 -1.853 1.377
C -0.183 0.316 0.467
O 0.925 0.978 0.515
C -0.926 0.600 1.854
C -1.119 2.079 1.917
C -1.969 2.724 0.933
N -2.573 3.178 0.070
H 1.725 -0.979 -3.982
H 1.056 -2.522 -4.025
H 2.771 -2.154 -3.197
H -1.063 -1.670 0.305
H 1.491 -1.307 1.373
H -1.010 0.710 -0.409
H 1.439 0.693 -0.207
H -0.451 0.305 2.610
H -2.042 0.129 1.771
H -1.641 2.349 2.920
H -0.179 2.593 2.018

**C=CC[C@@H](C#N)Oc1ccccc1**

54.2 kJ/mol higher:
24
positions
C -2.557 -2.368 -2.613
C -1.336 -2.404 -2.200
C -0.471 -1.189 -2.107
C -0.171 -0.809 -0.620
C 0.521 -1.950 0.051
N 1.084 -2.775 0.507
O 0.595 0.365 -0.635
C 0.780 1.044 0.520
C 1.447 2.243 0.420
C 1.674 3.037 1.556
C 1.223 2.616 2.796
C 0.500 1.370 2.885
C 0.286 0.631 1.755
H -3.089 -1.456 -2.970
H -3.151 -3.331 -2.726
H -0.871 -3.335 -1.919
H -1.022 -0.341 -2.533
H 0.478 -1.303 -2.611
H -1.128 -0.593 -0.095
H 1.846 2.559 -0.525
H 2.248 3.940 1.442
H 1.365 3.228 3.644
H 0.157 1.079 3.870
H -0.226 -0.286 1.889

Relaxed:
24
positions
C -2.587 -2.392 -2.648
C -1.339 -2.395 -2.184
C -0.497 -1.162 -2.073
C -0.184 -0.807 -0.622
C 0.535 -1.918 0.040
N 1.090 -2.806 0.530
O 0.595 0.365 -0.640
C 0.760 1.050 0.540
C 1.460 2.249 0.429
C 1.674 3.025 1.556
C 1.195 2.614 2.798
C 0.506 1.414 2.897
C 0.284 0.620 1.771
H -3.059 -1.478 -2.984
H -3.166 -3.302 -2.710
H -0.891 -3.326 -1.856
H -1.012 -0.306 -2.508
H 0.452 -1.288 -2.597
H -1.119 -0.642 -0.079
H 1.822 2.552 -0.543
H 2.216 3.955 1.465
H 1.364 3.219 3.677
H 0.137 1.078 3.855
H -0.237 -0.318 1.885